Computed electron affinities of radicals (gas phase, 298.15 K, ±0.03 eV)

radical: anion, electron affinity (eV)
- COC(=O)c1cc(C[NH])cc(C(N)=O)c1: COC(=O)c1cc(C[NH-])cc(C(N)=O)c1, 1.418
- [CH2]C(=O)Nc1cc(OC(C)=O)cc(C(=O)OC)c1: [CH2-]C(=O)Nc1cc(OC(C)=O)cc(C(=O)OC)c1, 2.169
- [CH2]C(=O)c1cc(N)cc(C(=O)OC)c1: [CH2-]C(=O)c1cc(N)cc(C(=O)OC)c1, 2.195
- COC(=O)c1cc([NH])cc(C(C)=O)c1: COC(=O)c1cc([NH-])cc(C(C)=O)c1, 2.208
- [CH2]C(=O)Nc1cc(C(N)=O)cc(C(=O)OC)c1: [CH2-]C(=O)Nc1cc(C(N)=O)cc(C(=O)OC)c1, 2.328
- [CH2]C(=O)Nc1cc(C(=O)OC)cc(S(C)(=O)=O)c1: [CH2-]C(=O)Nc1cc(C(=O)OC)cc(S(C)(=O)=O)c1, 2.432
- [CH2]C(=O)Oc1cc(NC(C)=O)cc(C(=O)OC)c1: [CH2-]C(=O)Oc1cc(NC(C)=O)cc(C(=O)OC)c1, 2.444
- [CH2]C(=O)Nc1cc(C(=O)OC)cc([N+](=O)[O-])c1: [CH2-]C(=O)Nc1cc(C(=O)OC)cc([N+](=O)[O-])c1, 2.448
- [CH2]S(=O)(=O)c1cc(NC(C)=O)cc(C(=O)OC)c1: [CH2-]S(=O)(=O)c1cc(NC(C)=O)cc(C(=O)OC)c1, 2.605
- COC(=O)c1cc(F)cc([S])c1: COC(=O)c1cc(F)cc([S-])c1, 2.806
- COC(=O)c1cc([S])cc(C(=O)O)c1: COC(=O)c1cc([S-])cc(C(=O)O)c1, 2.847
- COC(=O)c1cc([N]C(C)=O)cc(OC(C)=O)c1: COC(=O)c1cc([N-]C(C)=O)cc(OC(C)=O)c1, 3.114
- COC(=O)c1cc([N]C(C)=O)cc(C(N)=O)c1: COC(=O)c1cc([N-]C(C)=O)cc(C(N)=O)c1, 3.188
- COC(=O)c1cc(CN)cc(C([NH])=O)c1: COC(=O)c1cc(CN)cc(C([NH-])=O)c1, 3.307
- COC(=O)c1cc(NC(C)=O)cc(C([NH])=O)c1: COC(=O)c1cc(NC(C)=O)cc(C([NH-])=O)c1, 3.334
- COC(=O)c1cc([N]C(C)=O)cc(S(C)(=O)=O)c1: COC(=O)c1cc([N-]C(C)=O)cc(S(C)(=O)=O)c1, 3.356
- COC(=O)c1cc([N]C(C)=O)cc([N+](=O)[O-])c1: COC(=O)c1cc([N-]C(C)=O)cc([N+](=O)[O-])c1, 3.408
- COC(=O)c1cc(C([NH])=O)cc(C(F)(F)F)c1: COC(=O)c1cc(C([NH-])=O)cc(C(F)(F)F)c1, 3.529
- COC(=O)c1cc(S)cc(C([O])=O)c1: COC(=O)c1cc(S)cc(C(=O)[O-])c1, 3.933